Calculated positions (bohr), a relaxed molecule. Atoms in the order of the SMILES, hydrogens last

C=CCc1ccnc(N(C)C)n1:

Angles: C1–C2–C3 124°, C2–C3–C4 111°, C3–C4–C5 122°, C3–C4–N12 116°, C5–C4–N12 122°, C4–C5–C6 116°, C5–C6–N7 123°, C6–N7–C8 116°, N7–C8–N9 117°, N7–C8–N12 126°, N9–C8–N12 117°, C8–N9–C10 119°, C8–N9–C11 120°, C10–N9–C11 116°, C4–N12–C8 117°

25
C=CCc1ccnc(N(C)C)n1
C 5.537 3.071 -4.869
C 3.402 1.945 -4.166
C 1.167 3.314 -3.083
C 0.483 2.285 -0.523
C 0.984 3.615 1.687
C 0.262 2.460 3.924
N -0.818 0.197 4.026
C -1.168 -0.959 1.787
N -2.164 -3.333 1.830
C -2.994 -4.488 -0.508
C -3.299 -4.296 4.124
N -0.597 0.011 -0.492
H 5.777 5.096 -4.695
H 7.098 2.005 -5.639
H 3.201 -0.086 -4.342
H -0.465 3.058 -4.317
H 1.577 5.328 -2.950
H 1.859 5.457 1.658
H 0.550 3.392 5.723
H -1.639 -4.115 -1.997
H -3.147 -6.517 -0.204
H -4.836 -3.769 -1.110
H -5.280 -3.720 4.296
H -2.274 -3.599 5.751
H -3.217 -6.350 4.083